Calculated geometry (gas phase, Å, at the energy minimum)

21
C6H6N6O2S
H 1.697 0.870 0.241
C -0.904 -0.254 -1.110
N -1.825 3.129 -0.467
N -0.484 -3.960 -2.571
C 0.901 1.011 2.231
S 0.540 -4.616 -1.439
N -0.681 -2.719 -2.285
O 0.082 -0.137 2.217
N 0.739 -3.276 -0.566
H 1.876 0.798 2.678
C 0.007 -2.348 -1.154
C -0.148 1.885 0.134
H 0.395 1.744 2.858
H 0.349 -0.690 1.475
C 1.126 1.585 0.833
O -2.011 1.850 -1.033
N -0.029 -1.061 -0.631
H -1.618 -0.545 -1.878
C -0.964 1.109 -0.635
H 1.707 2.504 0.911
N -0.752 3.121 0.193

Structure: OCCc1nnoc1/C=N/c1nnsn1